## Calculated conformers (isolated molecules, atoms numbered as in the SMILES, hydrogens last, from a machine-learned potential, ±0.1 kcal/mol)

### O=C(Nc1ccccc1)[C@@]12CCO[C@@H]1CCCSCS2

{"conformer": "1", "shape": "O1-C2-N3-C4 4°; C2-N3-C4-C5 174°; O1-C2-C10-C11 18°", "relative_energy_kcal_per_mol": 0.00}
{"conformer": "2", "shape": "O1-C2-N3-C4 1°; C2-N3-C4-C5 -4°; O1-C2-C10-C11 104°; hydrogen bond N3-H···O13 1.90 Å", "relative_energy_kcal_per_mol": 0.03}
{"conformer": "3", "shape": "O1-C2-N3-C4 -1°; C2-N3-C4-C5 178°; O1-C2-C10-C11 -97°", "relative_energy_kcal_per_mol": 0.93}
{"conformer": "4", "shape": "O1-C2-N3-C4 2°; C2-N3-C4-C5 174°; O1-C2-C10-C11 -97°", "relative_energy_kcal_per_mol": 0.95}

### O=C(Nc1ccccc1)[C@@]12CCO[C@H]1CCCSCS2

{"conformer": "1", "shape": "O1-C2-N3-C4 3°; C2-N3-C4-C5 -1°; O1-C2-C10-C11 99°; hydrogen bond N3-H···O13 1.94 Å", "relative_energy_kcal_per_mol": 0.00}
{"conformer": "2", "shape": "O1-C2-N3-C4 2°; C2-N3-C4-C5 173°; O1-C2-C10-C11 102°; hydrogen bond N3-H···O13 1.89 Å", "relative_energy_kcal_per_mol": 0.73}
{"conformer": "3", "shape": "O1-C2-N3-C4 4°; C2-N3-C4-C5 -175°; O1-C2-C10-C11 90°; hydrogen bond N3-H···O13 1.94 Å", "relative_energy_kcal_per_mol": 0.76}

### CCOCN(C)[C@@H](OC)Sc1c(S)c(NN)nn1C#N

{"conformer": "1", "shape": "C1-C2-O3-C4 179°; C2-O3-C4-N5 178°; O3-C4-N5-C6 64°; C4-N5-C7-O8 162°; N5-C7-O8-C9 -164°", "relative_energy_kcal_per_mol": 0.00}
{"conformer": "2", "shape": "C1-C2-O3-C4 -178°; C2-O3-C4-N5 142°; O3-C4-N5-C6 58°; C4-N5-C7-O8 -59°; N5-C7-O8-C9 -74°", "relative_energy_kcal_per_mol": 1.20}
{"conformer": "3", "shape": "C1-C2-O3-C4 178°; C2-O3-C4-N5 -176°; O3-C4-N5-C6 -150°; C4-N5-C7-O8 97°; N5-C7-O8-C9 -165°", "relative_energy_kcal_per_mol": 1.89}
{"conformer": "4", "shape": "C1-C2-O3-C4 -180°; C2-O3-C4-N5 -73°; O3-C4-N5-C6 -74°; C4-N5-C7-O8 -62°; N5-C7-O8-C9 -83°", "relative_energy_kcal_per_mol": 2.65}
{"conformer": "5", "shape": "C1-C2-O3-C4 -72°; C2-O3-C4-N5 -177°; O3-C4-N5-C6 66°; C4-N5-C7-O8 -173°; N5-C7-O8-C9 51°", "relative_energy_kcal_per_mol": 2.71}

### C=Cc1c[nH]c2cc(C3CC3)ccc12

{"conformer": "1", "shape": "C1-C2-C3-C4 178°; C7-C8-C9-C10 -38°", "relative_energy_kcal_per_mol": 0.00}
{"conformer": "2", "shape": "C1-C2-C3-C4 -180°; C7-C8-C9-C10 -54°", "relative_energy_kcal_per_mol": 0.56}
{"conformer": "3", "shape": "C1-C2-C3-C4 0°; C7-C8-C9-C10 -145°", "relative_energy_kcal_per_mol": 0.66}
{"conformer": "4", "shape": "C1-C2-C3-C4 2°; C7-C8-C9-C10 54°", "relative_energy_kcal_per_mol": 1.42}